Bond dissociation enthalpy by substituent, computed (isolated molecules, 298.15 K, ±1.8 kJ/mol):

substituent     molecule         product                     bond dissociation enthalpy (kJ/mol)
difluoromethyl  FCCC(Cl)C(F)F    [CH2]F + [CH2]C(Cl)C(F)F    388
methyl          CC(Cl)CCF        [CH2]C(C)Cl + [CH2]F        385
acetoxy         CC(=O)OC(Cl)CCF  [CH2]C(Cl)OC(C)=O + [CH2]F  387
H               FCCCCl           [CH2]F + [CH2]CCl           385
isopropyl       CC(C)C(Cl)CCF    [CH2]C(Cl)C(C)C + [CH2]F    386

substituent      molecule            product                       bond dissociation enthalpy (kJ/mol)
amino            C=CCC(C)(C)N        [CH2]C(C)(N)CC=C + [H]        426
bromo            C=CCC(C)(C)Br       [CH2]C(C)(Br)CC=C + [H]       417
methoxycarbonyl  C=CCC(C)(C)C(=O)OC  [CH2]C(C)(CC=C)C(=O)OC + [H]  428
H                C=CCC(C)C           [CH2]C(C)CC=C + [H]           426
acetyl           C=CCC(C)(C)C(C)=O   [CH2]C(C)(CC=C)C(C)=O + [H]   424

substituent      molecule           product                       bond dissociation enthalpy (kJ/mol)
fluoro           C#CCCCCF           C#CCC[CH2] + [CH2]F           386
methylsulfonyl   C#CCCCCS(C)(=O)=O  C#CCC[CH2] + [CH2]S(C)(=O)=O  391
amino            C#CCCCCN           C#CCC[CH2] + [CH2]N           344
trifluoromethyl  C#CCCCCC(F)(F)F    C#CCC[CH2] + [CH2]C(F)(F)F    389
mercapto         C#CCCCCS           C#CCC[CH2] + [CH2]S           349